Reaction enthalpies from bond strengths, computed (gas phase, 298.15 K, bond dissociation enthalpies in kJ/mol, machine-learned potential, ±2 kJ/mol)

Cc1cccnc1N + C -> CC + Nc1ccccn1: ΔH 25.1 kJ/mol
  broken: C-C in Cc1cccnc1N 435.8, C-H in C 438.0
  formed: C-C in CC 376.5, C-H in Nc1ccccn1 472.2

C=C(O)CC#CC + ClCl -> Cl + C=C(O)CC#CCCl: ΔH -101.9 kJ/mol
  broken: H-C in C=C(O)CC#CC 381.0, Cl-Cl in ClCl 242.0
  formed: H-Cl in Cl 431.1, C-Cl in C=C(O)CC#CCCl 293.8

CC(C)C1CCN(O)C1 + Cl -> ON1CCC(Cl)C1 + CCC: ΔH 29.7 kJ/mol
  broken: C-C in CC(C)C1CCN(O)C1 358.2, Cl-H in Cl 431.1
  formed: C-Cl in ON1CCC(Cl)C1 347.8, C-H in CCC 411.8

CCc1cncnc1C + Br -> Cc1ncncc1C(C)Br + [H][H]: ΔH 53.7 kJ/mol
  broken: C-H in CCc1cncnc1C 367.0, Br-H in Br 364.7
  formed: C-Br in Cc1ncncc1C(C)Br 242.6, H-H in [H][H] 435.4

COCC(Cl)Cl + BrBr -> COCBr + ClC(Cl)Br: ΔH 1.2 kJ/mol
  broken: C-C in COCC(Cl)Cl 347.8, Br-Br in BrBr 192.5
  formed: C-Br in COCBr 290.0, C-Br in ClC(Cl)Br 249.1